Calculated conformers (isolated molecules, atoms numbered as in the SMILES, hydrogens last, ±0.4 kJ/mol):

**FC(F)(F)[C@@H]1CCC[C@@H]2CCC[C@]21SCc1ccccn1**

| conformer | shape | energy above the lowest (kJ/mol) |
| --- | --- | --- |
| 1 | F1-C2-C5-C6 55°; C12-C13-S14-C15 41°; C13-S14-C15-C16 -89°; S14-C15-C16-C17 -54°; C2 on C5 equatorial; C10 on C9 equatorial; C12 on C13 equatorial; S14 on C13 axial | 0.00 |
| 2 | F1-C2-C5-C6 54°; C12-C13-S14-C15 44°; C13-S14-C15-C16 -91°; S14-C15-C16-C17 127°; C2 on C5 equatorial; C10 on C9 equatorial; C12 on C13 equatorial; S14 on C13 axial | 5.56 |
| 3 | F1-C2-C5-C6 -66°; C12-C13-S14-C15 21°; C13-S14-C15-C16 77°; S14-C15-C16-C17 67°; C2 on C5 equatorial; C10 on C9 equatorial; C12 on C13 equatorial; S14 on C13 axial | 7.19 |
| 4 | F1-C2-C5-C6 54°; C12-C13-S14-C15 40°; C13-S14-C15-C16 179°; S14-C15-C16-C17 73°; C2 on C5 equatorial; C10 on C9 equatorial; C12 on C13 equatorial; S14 on C13 axial | 7.64 |

**CS(=O)(=O)/C=C(/O)CS(C)(=O)=O**

| conformer | shape | energy above the lowest (kJ/mol) |
| --- | --- | --- |
| 1 | C1-S2-C5-C6 100°; C5-C6-O7-H17 -155°; C5-C6-C8-S9 119°; C6-C8-S9-C10 -65°; hydrogen bond O7-H···O12 1.90 Å | 0.00 |
| 2 | C1-S2-C5-C6 131°; C5-C6-O7-H17 156°; C5-C6-C8-S9 -121°; C6-C8-S9-C10 67°; hydrogen bond O7-H···O11 1.90 Å | 6.82 |
| 3 | C1-S2-C5-C6 -92°; C5-C6-O7-H17 -155°; C5-C6-C8-S9 114°; C6-C8-S9-C10 177°; hydrogen bond O7-H···O11 2.01 Å | 7.94 |
| 4 | C1-S2-C5-C6 -176°; C5-C6-O7-H17 -156°; C5-C6-C8-S9 122°; C6-C8-S9-C10 -67°; hydrogen bond O7-H···O12 1.88 Å | 8.39 |
| 5 | C1-S2-C5-C6 96°; C5-C6-O7-H17 -1°; C5-C6-C8-S9 -98°; C6-C8-S9-C10 -69° | 14.25 |

**CS(=O)(=O)[C@@H]1C[C@@H]1/C=C/C#N**

| conformer | shape | energy above the lowest (kJ/mol) |
| --- | --- | --- |
| 1 | C1-S2-C5-C6 141°; C6-C7-C8-C9 151° | 0.00 |
| 2 | C1-S2-C5-C6 -89°; C6-C7-C8-C9 146° | 5.15 |
| 3 | C1-S2-C5-C6 136°; C6-C7-C8-C9 2° | 9.80 |
| 4 | C1-S2-C5-C6 -93°; C6-C7-C8-C9 35° | 14.26 |
| 5 | C1-S2-C5-C6 3°; C6-C7-C8-C9 33° | 23.71 |

**CS(=O)(=O)[C@@H]1C[C@@H]1/C=C\C#N**

| conformer | shape | energy above the lowest (kJ/mol) |
| --- | --- | --- |
| 1 | C1-S2-C5-C6 143°; C6-C7-C8-C9 153° | 0.00 |
| 2 | C1-S2-C5-C6 -90°; C6-C7-C8-C9 145° | 4.57 |
| 3 | C1-S2-C5-C6 -85°; C6-C7-C8-C9 58° | 13.81 |
| 4 | C1-S2-C5-C6 154°; C6-C7-C8-C9 68° | 18.46 |
| 5 | C1-S2-C5-C6 1°; C6-C7-C8-C9 38° | 24.28 |

**CS(=O)(=O)[C@@H]1C[C@H]1/C=C/C#N**

| conformer | shape | energy above the lowest (kJ/mol) |
| --- | --- | --- |
| 1 | C1-S2-C5-C6 150°; C6-C7-C8-C9 -147° | 0.00 |
| 2 | C1-S2-C5-C6 -82°; C6-C7-C8-C9 -21° | 5.47 |
| 3 | C1-S2-C5-C6 -80°; C6-C7-C8-C9 96° | 6.31 |
| 4 | C1-S2-C5-C6 150°; C6-C7-C8-C9 -17° | 6.36 |

**CS(=O)(=O)[C@@H]1C[C@H]1/C=C\C#N**

| conformer | shape | energy above the lowest (kJ/mol) |
| --- | --- | --- |
| 1 | C1-S2-C5-C6 154°; C6-C7-C8-C9 109° | 0.00 |
| 2 | C1-S2-C5-C6 -82°; C6-C7-C8-C9 35° | 3.84 |
| 3 | C1-S2-C5-C6 -80°; C6-C7-C8-C9 -32° | 5.56 |
| 4 | C1-S2-C5-C6 150°; C6-C7-C8-C9 -34° | 9.70 |